# Reaction thermochemistry, calculated (gas phase, 298.15 K, ±0.6 kcal/mol)

reaction	type	heat of reaction (kcal/mol)	ΔG (kcal/mol)
OB(O)C(c1ccccc1)C(F)(F)Cl + hydrogen chloride (Cl) ⇌ OB(O)C(c1ccccc1)C(F)F + chlorine (ClCl)	reverse of the chlorination of a saturated carbon	29.1	28.3
O=[N+]([O-])c1cccc(C(B(O)O)C(F)F)c1 + water (O) ⇌ OB(O)C(c1ccccc1)C(F)F + nitric acid (O[N+](=O)[O-])	reverse of the nitration of the aromatic ring with nitric acid	29.8	28.2
O=[N+]([O-])c1ccccc1C(B(O)O)C(F)F + water (O) ⇌ OB(O)C(c1ccccc1)C(F)F + nitric acid (O[N+](=O)[O-])	reverse of the nitration of the aromatic ring with nitric acid	30.1	27.7
toluene (Cc1ccccc1) + OB(O)CC(F)F ⇌ OB(O)C(c1ccccc1)C(F)F + methane (C)	reverse of the exchange of groups with methane	-1.4	1.8
COCN(C)C(Br)C(N)Br ⇌ COCN(C)C=CN + bromine (BrBr)	reverse of the addition of bromine to the C=C bond	28.1	16.1
COC(Cl)N(C)C=CN + hydrogen chloride (Cl) ⇌ COCN(C)C=CN + chlorine (ClCl)	reverse of the chlorination of a saturated carbon	36.4	35.9
COCN(C)CCN ⇌ COCN(C)C=CN + hydrogen ([H][H])	reverse of the hydrogenation of the C=C bond	22.1	13.5
COCN(C)C(Cl)CN ⇌ COCN(C)C=CN + hydrogen chloride (Cl)	reverse of the addition of hydrogen chloride to the C=C bond	13.6	3.0
CC(=O)C1CC(S(C)(=O)=O)CCC1O ⇌ CC(=O)C1CC(S(C)(=O)=O)CCC1=O + hydrogen ([H][H])	reverse of the hydrogenation of the C=O bond	17.8	7.9
CC(=O)C1CC(S(C)(=O)=O)CCC1(O)C#N ⇌ CC(=O)C1CC(S(C)(=O)=O)CCC1=O + hydrogen cyanide (C#N)	reverse of the addition of hydrogen cyanide to the carbonyl group	14.3	2.1
COC1(O)CCC(S(C)(=O)=O)CC1C(C)=O ⇌ CC(=O)C1CC(S(C)(=O)=O)CCC1=O + methanol (CO)	reverse of the addition of methanol to the carbonyl group	14.1	0.0
CC(=O)C1CC(S(C)(=O)=O)CCC1=NO + water (O) ⇌ CC(=O)C1CC(S(C)(=O)=O)CCC1=O + hydroxylamine (NO)	reverse of the oxime formation	12.3	10.3
CS(=O)C(Br)C(O)Cl + hydrogen chloride (Cl) ⇌ CS(=O)C(Br)CO + chlorine (ClCl)	reverse of the chlorination of a saturated carbon	31.3	30.3
CC(Br)S(C)=O + methanol (CO) ⇌ CS(=O)C(Br)CO + methane (C)	reverse of the exchange of groups with methane	-7.3	-4.7
CS(=O)C=CO + hydrogen bromide (Br) ⇌ CS(=O)C(Br)CO	reverse of the loss of hydrogen bromide	-9.1	1.5
CS(=O)C(Br)C=O + hydrogen ([H][H]) ⇌ CS(=O)C(Br)CO	reverse of the loss of hydrogen from the alcohol	-24.8	-15.2
CCCC(=O)N(CC)CCl + hydrogen chloride (Cl) ⇌ CCCC(=O)N(C)CC + chlorine (ClCl)	reverse of the chlorination of a saturated carbon	31.5	30.6
ethane (CC) + CCC(=O)N(C)CC ⇌ CCCC(=O)N(C)CC + methane (C)	reverse of the exchange of groups with methane	-2.6	-1.5
CCCC(=O)O + CCNC ⇌ CCCC(=O)N(C)CC + water (O)	reverse of the hydrolysis of the C(=O)-N bond	-5.1	-3.9
CCN(C)C(=O)CC(C)Cl + hydrogen chloride (Cl) ⇌ CCCC(=O)N(C)CC + chlorine (ClCl)	reverse of the chlorination of a saturated carbon	32.1	31.4